## Bonds broken and formed, computed (gas phase, 298.15 K, bond dissociation enthalpies in kJ/mol, ±1.9 kJ/mol)

CC(CF)CCN + Br -> NBr + CCC(C)CF
Broken: N-C in CC(CF)CCN 357, Br-H in Br 365
Formed: N-Br in NBr 218, C-H in CCC(C)CF 422
ΔH = 722 - 640 = 82 kJ/mol